Computed positions (Å) and forces (eV/Å, ±0.009), distorted molecules. Atoms in the order of the SMILES, hydrogens last

CC/C=C/C=N\C#N

Energy above the relaxed shape: 3.983 eV

atom x y z Fx Fy Fz
C1 -0.678 2.033 0.702 3.145 -12.704 -11.904
C2 -0.383 0.920 1.606 2.248 0.244 2.567
C3 0.166 -0.379 1.044 -1.664 5.064 -2.482
C4 0.212 -0.568 -0.253 2.417 -5.213 -0.443
C5 0.738 -2.041 -0.768 -3.494 6.433 13.454
N6 0.865 -2.413 -1.839 1.929 -3.155 -13.621
C7 0.715 -1.547 -2.928 0.218 -2.344 3.433
N8 0.429 -0.892 -3.813 -0.328 1.406 -2.103
H9 0.189 2.145 -0.102 -1.274 0.259 2.055
H10 -1.528 1.719 -0.213 1.789 0.659 2.764
H11 -0.947 2.799 1.018 -4.016 12.139 5.470
H12 0.356 1.454 2.363 -1.058 -1.666 -1.019
H13 -1.226 0.628 2.195 -0.695 0.064 0.547
H14 0.377 -1.155 1.603 1.091 -3.477 3.294
H15 0.026 0.053 -1.031 -0.697 2.165 -1.909
H16 0.756 -2.761 0.063 0.390 0.127 -0.102

N#C[C@H](F)Cc1cccs1

Energy above the relaxed shape: 1.040 eV

atom x y z Fx Fy Fz
N1 -2.431 0.549 -1.912 -0.339 -0.134 0.154
C2 -1.709 1.165 -1.253 -0.177 -0.550 -1.761
C3 -0.678 1.909 -0.623 -3.093 0.506 7.577
F4 -0.665 3.204 -0.916 0.563 1.325 -1.600
C5 0.625 1.277 -0.427 1.611 -0.449 -1.367
C6 0.610 -0.074 0.213 -0.257 0.056 -0.046
C7 0.380 -1.286 -0.379 0.003 0.017 -0.003
C8 0.371 -2.362 0.550 -0.010 -0.003 -0.043
C9 0.589 -1.946 1.831 0.019 0.064 -0.021
S10 0.809 -0.251 1.913 -0.025 0.034 0.005
H11 -1.150 1.978 0.595 1.010 -0.554 -2.846
H12 1.293 1.957 0.101 -0.182 0.066 -0.031
H13 0.967 1.201 -1.458 0.868 -0.359 -0.039
H14 0.215 -1.398 -1.440 -0.001 -0.005 0.003
H15 0.212 -3.393 0.278 -0.002 -0.008 -0.003
H16 0.643 -2.542 2.725 0.010 -0.006 0.022